## Geometry, calculated (isolated molecules, Å, at the energy minimum)

60
C20H37N3
C 1.874 1.538 -2.509
H 0.070 0.628 -4.770
C -0.983 -1.163 3.152
H -1.074 -2.834 4.514
H 1.363 -1.720 -1.522
H -2.391 1.125 1.849
H 3.716 -1.870 -2.458
H 3.574 1.734 -1.421
H -2.880 0.506 4.164
C -1.304 1.080 1.972
H 1.510 2.508 -2.174
H -2.116 0.698 -2.717
C -0.670 0.065 -4.196
C -0.938 0.380 3.284
H -2.142 -1.007 -0.071
H 0.563 2.581 0.002
H -1.894 1.917 4.467
H -0.609 -0.649 -1.507
H 1.636 1.461 -3.572
H 0.083 0.665 3.550
H -0.835 -1.589 6.423
H -1.555 0.012 -4.831
C 1.213 0.398 -1.725
H 1.743 -2.395 -3.765
H -0.717 0.913 6.238
C -1.340 -1.051 0.668
C 3.912 0.258 -2.772
H -2.512 -1.818 4.533
C -1.895 -1.553 2.002
H -2.317 0.190 6.413
C -0.118 -1.347 -3.991
C 1.367 -1.378 -3.624
H -0.913 1.903 -3.097
H 1.571 0.505 -0.692
H 1.898 -0.762 -4.355
H 3.549 -0.896 -1.002
H -1.127 3.044 0.256
N -0.904 1.095 -0.484
C -1.053 0.835 -2.921
H -2.889 -1.133 2.180
N -0.801 -1.057 5.566
H -0.498 2.939 -1.372
H -2.024 -2.637 1.964
H -0.600 -1.766 0.304
H 3.795 0.159 -3.854
C -1.412 -1.798 4.472
C -1.864 0.828 4.408
H 4.984 0.296 -2.578
C -0.707 0.355 0.769
N 3.331 1.541 -2.387
H 0.373 0.242 0.979
C 3.289 -0.944 -2.063
H -0.951 2.107 2.032
H -0.710 -1.893 -3.252
H 0.028 -1.515 2.929
C -0.330 0.393 -1.651
C -1.439 0.249 5.759
C -0.461 2.477 -0.389
C 1.762 -0.959 -2.203
H -0.232 -1.892 -4.929

Structure: CN([C@@H]1CC[C@@H]2CNCC[C@@H]2C1)[C@H]1CCCC[C@H]2CCNC[C@H]21

57
C19H34N2O2
H 4.691 -1.986 -3.809
H -1.516 2.075 3.050
H 1.638 -0.459 -1.948
H 2.891 -3.633 -3.159
C -3.072 1.899 1.566
C 0.167 1.143 1.219
H 0.312 -2.121 1.669
C 1.091 -0.850 0.081
C -0.986 0.371 1.880
H -1.448 -0.324 1.173
C 0.463 -3.251 -0.148
H -3.756 3.770 -0.316
C 2.197 0.109 2.054
N 1.348 0.338 0.900
C -2.564 2.055 0.141
H 3.456 0.594 -0.585
C -4.382 1.104 1.519
N -5.407 1.699 0.671
H -4.786 0.994 2.526
C -4.912 1.972 -0.674
C 2.084 -0.992 -1.100
C 4.236 -1.964 -2.818
H -4.179 0.094 1.146
C -3.602 2.762 -0.708
H 1.966 -2.480 1.214
H 1.721 -0.476 2.853
H -2.405 1.056 -0.288
O -1.336 2.766 0.102
C 2.838 -2.584 -2.869
H 0.630 2.573 -0.295
H -5.716 2.566 1.092
C 4.222 -0.535 -2.275
H -0.366 1.239 -0.879
H -3.238 2.855 -1.732
C -0.208 1.927 -0.040
C -2.041 1.278 2.519
H 3.715 0.118 -2.993
C 3.495 -0.437 -0.933
H -4.761 1.008 -1.168
H 4.868 -2.580 -2.170
H 4.045 -1.017 -0.183
H 0.113 -0.701 -0.379
H -0.626 -3.205 -0.196
H -2.580 0.710 3.283
H 2.847 -2.979 -0.785
H 2.214 -2.068 -3.603
H -3.314 2.903 1.929
H -0.549 -0.242 2.672
H 0.747 -4.250 0.196
C 0.992 -2.187 0.820
H 5.244 -0.166 -2.180
H -5.690 2.495 -1.228
H 2.494 1.070 2.471
H 3.101 -0.416 1.753
O 0.917 -3.065 -1.487
H 0.501 1.883 1.954
C 2.197 -2.459 -1.505

Structure: CN([C@@H]1CC[C@@H]2CNCC[C@H]2OC1)[C@@H]1CCO[C@H]2CCCC[C@@H]21

57
C19H34N2O2
H 4.307 -1.718 1.469
H 4.046 -4.194 1.701
O 2.294 -3.782 -1.781
C 1.953 -2.919 -2.863
C -0.580 0.481 0.994
H 0.687 -2.091 0.615
H 2.482 -0.418 0.364
H -0.175 -3.016 -2.619
C 0.618 -1.373 -1.436
H 1.977 -3.524 -3.770
H -2.643 0.517 -1.568
H -1.483 0.081 1.453
H -1.369 -2.128 0.417
N -0.719 -0.839 -1.175
C 3.356 -2.199 1.235
C -2.068 1.193 -0.940
H 0.377 -1.640 -3.556
C -3.011 5.192 1.006
C 2.253 -4.335 0.514
C -1.647 -1.788 -0.589
H 2.728 -2.148 -2.956
H 0.244 -0.179 1.265
H 0.538 -4.061 -0.735
C -0.751 0.478 -0.530
H -2.634 -1.332 -0.515
H 1.236 -0.504 -1.681
C -2.583 2.733 0.831
H -3.439 5.095 2.007
H -3.483 6.057 0.541
N -1.588 5.469 1.167
H 0.182 4.548 1.761
C 0.603 -2.254 -2.685
H -1.190 5.716 0.269
H 2.737 -2.135 2.135
C 1.328 -2.119 -0.269
H -2.964 4.047 -0.823
O -2.908 1.524 0.148
H -1.228 4.165 2.734
C -0.883 4.316 1.706
C -1.088 3.013 0.925
H 3.310 -1.458 -0.783
H -0.472 1.871 2.635
C 3.574 -3.664 0.873
H -0.713 3.189 -0.090
H 1.600 -4.358 1.391
H -1.846 2.079 -1.542
H 4.250 -3.729 0.019
C -3.303 3.921 0.210
C 2.659 -1.463 0.097
H 0.773 2.104 1.426
H 2.415 -5.367 0.200
H -2.968 2.584 1.847
H 0.085 1.034 -0.964
C 1.524 -3.599 -0.597
H -4.374 3.718 0.183
H -1.735 -2.666 -1.228
C -0.289 1.876 1.556

Structure: CN([C@@H]1CC[C@@H]2CNCC[C@H]2OC1)[C@@H]1CCO[C@H]2CCCC[C@H]21

54
C19H31NOS2
H -1.275 3.944 -0.497
H 2.462 -1.176 -0.740
H -0.561 1.731 -1.874
H 2.142 -5.716 -0.407
S -0.220 -6.096 -0.382
H 1.568 -6.179 -2.023
H 1.036 0.396 -1.118
C 1.898 -1.783 -1.447
O -1.820 0.118 -1.764
C 0.780 3.561 2.745
H 2.177 3.789 1.136
C 1.240 -4.091 -1.511
C -0.971 1.052 -1.111
C 1.365 -5.558 -1.154
H 1.351 4.235 3.386
C 0.333 1.156 2.162
H 2.159 1.928 2.992
H -3.559 0.636 -2.746
H 1.832 1.329 0.704
H -4.004 2.278 -0.568
H -1.972 -1.419 0.077
C -3.092 2.020 -1.104
H 0.812 -3.466 0.513
H -1.013 -2.193 1.352
C -1.110 3.139 0.224
H -0.265 -1.808 -1.797
H -1.498 3.494 1.179
C 0.370 -3.374 -0.484
H 0.837 3.049 -0.672
H 0.555 0.121 2.418
C -1.863 1.887 -0.216
C 0.413 2.877 0.321
C -1.140 -1.279 0.775
C 0.739 1.422 0.711
H 0.804 4.878 1.029
H 0.821 1.903 4.130
C -3.163 0.627 -1.732
C 2.482 -3.211 -1.540
N 0.116 -0.951 0.105
H -0.275 3.761 2.950
C 0.426 -1.918 -0.949
H 3.091 -3.358 -2.430
H -2.914 2.779 -1.869
H -1.406 -0.492 1.472
H -0.740 1.309 2.309
C 1.094 3.855 1.281
C 0.235 0.427 -0.381
S -1.204 -4.261 -0.521
H -3.771 -0.050 -1.126
H 0.719 -4.008 -2.469
H -2.135 1.290 0.656
H 3.105 -3.428 -0.671
H 1.930 -1.284 -2.415
C 1.084 2.108 3.090

Structure: CN([C@@H]1[C@@H]2CCCC[C@@H]2C[C@H]2CCO[C@@H]21)[C@H]1CC[C@H]2CSS[C@@H]21

54
C19H31NOS2
H 2.583 -0.534 -0.591
H 0.680 -2.066 0.444
C -3.497 0.674 -1.499
H 2.445 0.915 2.089
H 0.519 0.387 -0.797
C -2.319 0.459 1.192
H -0.276 -2.917 -3.050
H -2.555 -0.580 1.443
C -4.377 0.686 -0.251
H -2.414 -1.984 -2.153
H 3.559 2.073 -1.378
C -0.030 -0.060 0.034
H -1.662 -2.532 0.678
C -1.302 -2.318 -0.329
H 0.711 0.030 3.317
C -2.373 -1.569 -1.143
S 1.990 3.545 1.352
H -0.351 -4.262 -0.338
H -4.031 0.212 -2.334
H -1.294 1.608 -0.243
C -2.167 -0.050 -1.271
H 5.535 3.004 0.177
H 4.749 0.813 1.091
H -4.727 -0.326 -0.030
H -4.249 1.180 1.848
C -3.620 1.225 0.958
N 0.654 0.356 1.262
H 3.230 -1.103 0.952
H -3.286 1.707 -1.791
C 0.165 -3.044 -2.060
C -0.845 -3.591 -1.041
H 1.444 2.154 -0.457
H 4.925 0.289 -0.586
H -1.663 -4.132 -1.514
H -5.270 1.285 -0.436
H -3.346 -1.779 -0.697
S 3.975 3.582 1.890
H 4.280 4.119 -0.418
H -3.379 2.280 0.794
C 3.636 2.037 -0.290
C 2.041 0.745 1.086
C 0.020 -1.566 -0.273
C 0.501 -0.530 2.405
O 0.558 -1.750 -1.591
H -1.783 0.888 2.039
C 4.468 3.230 0.182
H -1.528 0.122 -2.142
C 4.219 0.681 0.145
H 1.171 -1.399 2.385
C 2.204 2.065 0.319
C 3.004 -0.213 0.365
H 1.043 -3.685 -2.151
C -1.444 0.537 -0.057
H -0.520 -0.899 2.464

Structure: CN([C@@H]1[C@@H]2CCCC[C@@H]2C[C@H]2CCO[C@H]21)[C@H]1CC[C@@H]2CSS[C@@H]21